Calculated geometry and vibrations (isolated molecules, Å, at the energy minimum)

CC(=O)O[C@H]([SiH3])C[S@](C)=O, C5H12O3SSi

Harmonic vibrations (cm^-1): 55, 66, 98, 116, 130, 133, 173, 214, 232, 251, 262, 314, 354, 376, 419, 474, 609, 610, 637, 671, 698, 726, 764, 878, 903, 925, 954, 962, 969, 995, 1003, 1034, 1075, 1086, 1107, 1174, 1240, 1272, 1312, 1335, 1385, 1412, 1434, 1456, 1475, 1482, 1487, 1777, 2211, 2276, 2290, 3039, 3043, 3062, 3082, 3111, 3144, 3148, 3159, 3182
Zero-point energy: 438 kJ/mol
Entropy at 298.15 K (vibrations below 60 cm^-1 counted as 60): 469.3 J/(mol K)
Rotational constants (GHz): 1.331, 0.760, 0.550

22
CC(=O)O[C@H]([SiH3])C[S@](C)=O
C 2.9902 0.6292 0.3251
C 1.5521 1.0095 0.2275
O 0.9110 1.6034 1.0636
O 1.0007 0.5885 -0.9222
C -0.4409 0.6907 -0.9780
Si -1.1228 2.4138 -0.5207
C -1.0728 -0.3995 -0.1235
S -0.2471 -2.0033 -0.3482
C -1.4990 -2.9594 0.5140
O 0.9421 -1.9989 0.5407
H 3.4608 1.1826 1.1297
H 3.0212 -0.4399 0.5341
H 3.4961 0.8079 -0.6199
H -0.6574 0.4946 -2.0277
H -2.2436 2.6357 -1.4674
H -0.1137 3.4579 -0.7554
H -1.6839 2.4502 0.8372
H -2.1241 -0.5176 -0.3932
H -0.9880 -0.1817 0.9432
H -2.4232 -2.9595 -0.0611
H -1.6474 -2.5334 1.5048
H -1.1103 -3.9709 0.5976

CC(=O)OC[C@H](OC(C)=O)[C@H]1CO1, C8H12O5

Harmonic vibrations (cm^-1): 43, 55, 66, 73, 80, 99, 115, 125, 157, 187, 263, 289, 329, 368, 395, 444, 518, 591, 603, 635, 651, 714, 832, 841, 880, 921, 932, 973, 992, 1029, 1039, 1072, 1072, 1089, 1104, 1130, 1160, 1175, 1218, 1257, 1268, 1283, 1303, 1335, 1368, 1401, 1408, 1420, 1475, 1480, 1483, 1488, 1489, 1492, 1538, 1801, 1808, 3065, 3066, 3086, 3098, 3118, 3142, 3145, 3158, 3162, 3181, 3183, 3216
Zero-point energy: 526 kJ/mol
Entropy at 298.15 K (vibrations below 60 cm^-1 counted as 60): 503.6 J/(mol K)
Rotational constants (GHz): 0.919, 0.683, 0.463

25
CC(=O)OC[C@H](OC(C)=O)[C@H]1CO1
C 2.8588 1.1478 -1.4001
C 1.5324 0.4566 -1.4941
O 0.6063 0.8148 -2.1747
O 1.5127 -0.6339 -0.7012
C 0.2933 -1.3890 -0.6743
C -0.5697 -0.9616 0.4957
O -0.9189 0.4224 0.3779
C -1.9127 0.6941 -0.5042
C -2.0683 2.1682 -0.6971
O -2.5527 -0.1623 -1.0538
C 0.1424 -1.0999 1.8090
C -0.5661 -1.5969 2.9828
O 0.3085 -2.4505 2.2339
H 3.6634 0.4350 -1.5620
H 2.9032 1.9459 -2.1320
H 2.9762 1.5584 -0.3987
H 0.5872 -2.4268 -0.5381
H -0.2436 -1.2629 -1.6099
H -1.4706 -1.5757 0.4962
H -3.0261 2.3721 -1.1623
H -1.9758 2.6935 0.2495
H -1.2657 2.4979 -1.3554
H 1.0134 -0.4700 1.9441
H -1.6178 -1.8391 2.8982
H -0.2097 -1.3379 3.9705